# Computed reaction energies (gas phase, 298.15 K, from a machine-learned potential, ±3 kJ/mol)

reaction: ΔH (kJ/mol), Gibbs energy of reaction (kJ/mol)
- CSc1ccccc1C + hydrogen peroxide (OO) = Cc1ccccc1S(C)=O + water (O): -215.4, -208.2
- CSc1ccccc1C + chlorine (ClCl) = CSc1cc(Cl)ccc1C + hydrogen chloride (Cl): -121.6, -119.3
- CSc1ccccc1C#N + nitric acid (O[N+](=O)[O-]) = CSc1cccc([N+](=O)[O-])c1C#N + water (O): -95.5, -89.6
- CSc1ccccc1C#N + chlorine (ClCl) = CSc1cc(Cl)ccc1C#N + hydrogen chloride (Cl): -119.3, -117.3
- CSc1ccccc1C(C)=O + chlorine (ClCl) = CSc1cccc(Cl)c1C(C)=O + hydrogen chloride (Cl): -123.6, -120.9
- CSc1ccccc1C(C)=O + methane (C) = acetaldehyde (CC=O) + CSc1ccccc1C: 26.7, 16.3